**Computed conformers (gas phase, atoms numbered as in the SMILES, hydrogens last, from a machine-learned potential, ±0.1 kcal/mol)**

**Cc1cnc(S(C)(=O)=O)cc1N**

| conformer | shape | ΔE (kcal/mol) |
| --- | --- | --- |
| 1 | N4-C5-S6-C7 -48°; C10-C11-N12-H21 159° | 0.00 |
| 2 | N4-C5-S6-C7 -47°; C10-C11-N12-H21 -159° | 0.10 |

**COC(=O)/C(=C\SC)C1CC1**

| conformer | shape | ΔE (kcal/mol) |
| --- | --- | --- |
| 1 | C1-O2-C3-O4 0°; O2-C3-C5-C6 177°; C5-C6-S7-C8 -180°; C3-C5-C9-C10 -83° | 0.00 |
| 2 | C1-O2-C3-O4 -1°; O2-C3-C5-C6 -6°; C5-C6-S7-C8 -179°; C3-C5-C9-C10 -85° | 0.92 |

**CCC[C@@H](C#N)[Si](C)(C)C**

| conformer | shape | ΔE (kcal/mol) |
| --- | --- | --- |
| 1 | C1-C2-C3-C4 -179°; C2-C3-C4-C5 63°; C3-C4-Si7-C8 -180° | 0.00 |
| 2 | C1-C2-C3-C4 63°; C2-C3-C4-C5 58°; C3-C4-Si7-C8 -180° | 0.27 |
| 3 | C1-C2-C3-C4 175°; C2-C3-C4-C5 -63°; C3-C4-Si7-C8 41° | 1.01 |
| 4 | C1-C2-C3-C4 -63°; C2-C3-C4-C5 80°; C3-C4-Si7-C8 63° | 1.47 |

**C=CC/C=C/C(=C)S(C)(=O)=O**

| conformer | shape | ΔE (kcal/mol) |
| --- | --- | --- |
| 1 | C1-C2-C3-C4 -115°; C2-C3-C4-C5 -114°; C4-C5-C6-C7 171°; C5-C6-S8-C9 -67° | 0.00 |
| 2 | C1-C2-C3-C4 116°; C2-C3-C4-C5 -10°; C4-C5-C6-C7 -167°; C5-C6-S8-C9 66° | 0.11 |
| 3 | C1-C2-C3-C4 118°; C2-C3-C4-C5 -124°; C4-C5-C6-C7 167°; C5-C6-S8-C9 -66° | 0.20 |
| 4 | C1-C2-C3-C4 122°; C2-C3-C4-C5 -117°; C4-C5-C6-C7 -169°; C5-C6-S8-C9 67° | 0.53 |
| 5 | C1-C2-C3-C4 -117°; C2-C3-C4-C5 7°; C4-C5-C6-C7 39°; C5-C6-S8-C9 66° | 0.64 |

**O=C(CCF)[N+](=O)[O-]**

| conformer | shape | ΔE (kcal/mol) |
| --- | --- | --- |
| 1 | O1-C2-C3-C4 13°; C2-C3-C4-F5 70°; O1-C2-N6-O7 167° | 0.00 |
| 2 | O1-C2-C3-C4 0°; C2-C3-C4-F5 -180°; O1-C2-N6-O7 0° | 0.16 |
| 3 | O1-C2-C3-C4 115°; C2-C3-C4-F5 -58°; O1-C2-N6-O7 163° | 0.34 |
| 4 | O1-C2-C3-C4 93°; C2-C3-C4-F5 -176°; O1-C2-N6-O7 15° | 1.35 |

**CCC(=N)C(C)(C)C**

| conformer | shape | ΔE (kcal/mol) |
| --- | --- | --- |
| 1 | C1-C2-C3-N4 14°; C2-C3-C5-C6 -168° | 0.00 |
| 2 | C1-C2-C3-N4 73°; C2-C3-C5-C6 173° | 0.37 |
| 3 | C1-C2-C3-N4 0°; C2-C3-C5-C6 120° | 1.38 |
| 4 | C1-C2-C3-N4 101°; C2-C3-C5-C6 -22° | 1.60 |